**Computed enthalpies of isomers (gas phase, 298.15 K)**

C5H11O5P (±0.9 kJ/mol)

| isomer | relative enthalpy (kJ/mol) |
| --- | --- |
| COP(=O)(OC)O/C=C\CO | 0.0 |
| COP(=O)(OC)O/C=C/CO | 11.4 |

C11H10O (±2 kJ/mol)

| isomer | relative enthalpy (kJ/mol) |
| --- | --- |
| Cc1ccc(-c2ccccc2)o1 | 0.0 |
| c1cc2ccc(C3CC3)cc2o1 | 82.0 |
| CC#Cc1ccc([C@H]2CO2)cc1 | 229.8 |

C9H18S (±0.8 kJ/mol)

| isomer | relative enthalpy (kJ/mol) |
| --- | --- |
| CC[C@@H]1CC[C@@H](SC)CC1 | 0.0 |
| CC[C@@H]1CC[C@H](SC)CC1 | 7.0 |